## Bond lengths and angles (calculated, isolated molecules, atoms numbered as in the SMILES, hydrogens last)

### NCc1cc2cc3cnc(/C=C/N4CCCCC4)cc3cc2cn1

{"bond": "N1-C2", "length_angstrom": 1.460}
{"bond": "C2-C3", "length_angstrom": 1.505}
{"bond": "C3:C4", "length_angstrom": 1.364}
{"bond": "C4:C5", "length_angstrom": 1.424}
{"bond": "C5:C6", "length_angstrom": 1.396}
{"bond": "C6:C7", "length_angstrom": 1.392}
{"bond": "C7:C8", "length_angstrom": 1.431}
{"bond": "C8:N9", "length_angstrom": 1.299}
{"bond": "N9:C10", "length_angstrom": 1.385}
{"bond": "C10-C11", "length_angstrom": 1.453}
{"bond": "C11=C12", "length_angstrom": 1.350}
{"bond": "C12-N13", "length_angstrom": 1.374}
{"bond": "N13-C14", "length_angstrom": 1.451}
{"bond": "C14-C15", "length_angstrom": 1.521}
{"bond": "C15-C16", "length_angstrom": 1.522}
{"bond": "C16-C17", "length_angstrom": 1.523}
{"bond": "C17-C18", "length_angstrom": 1.518}
{"bond": "C10:C19", "length_angstrom": 1.373}
{"bond": "C19:C20", "length_angstrom": 1.419}
{"bond": "C20:C21", "length_angstrom": 1.397}
{"bond": "C21:C22", "length_angstrom": 1.393}
{"bond": "C22:C23", "length_angstrom": 1.431}
{"bond": "C23:N24", "length_angstrom": 1.302}
{"bond": "N24:C3", "length_angstrom": 1.379}
{"bond": "C22:C5", "length_angstrom": 1.424}
{"bond": "C20:C7", "length_angstrom": 1.425}
{"bond": "C18-N13", "length_angstrom": 1.458}

{"angle": "N1-C2-C3", "value_degrees": 114.2}
{"angle": "C2-C3-C4", "value_degrees": 123.1}
{"angle": "C2-C3-N24", "value_degrees": 114.3}
{"angle": "C4-C3-N24", "value_degrees": 122.6}
{"angle": "C3-C4-C5", "value_degrees": 120.3}
{"angle": "C4-C5-C6", "value_degrees": 123.9}
{"angle": "C4-C5-C22", "value_degrees": 117.2}
{"angle": "C6-C5-C22", "value_degrees": 118.9}
{"angle": "C5-C6-C7", "value_degrees": 120.2}
{"angle": "C6-C7-C8", "value_degrees": 122.2}
{"angle": "C6-C7-C20", "value_degrees": 121.0}
{"angle": "C8-C7-C20", "value_degrees": 116.9}
{"angle": "C7-C8-N9", "value_degrees": 124.9}
{"angle": "C8-N9-C10", "value_degrees": 118.5}

### NCc1cc2cc3cnc(/C=C\N4CCCCC4)cc3cc2cn1

{"bond": "N1-C2", "length_angstrom": 1.460}
{"bond": "C2-C3", "length_angstrom": 1.504}
{"bond": "C3:C4", "length_angstrom": 1.364}
{"bond": "C4:C5", "length_angstrom": 1.424}
{"bond": "C5:C6", "length_angstrom": 1.395}
{"bond": "C6:C7", "length_angstrom": 1.393}
{"bond": "C7:C8", "length_angstrom": 1.430}
{"bond": "C8:N9", "length_angstrom": 1.300}
{"bond": "N9:C10", "length_angstrom": 1.385}
{"bond": "C10-C11", "length_angstrom": 1.458}
{"bond": "C11=C12", "length_angstrom": 1.348}
{"bond": "C12-N13", "length_angstrom": 1.396}
{"bond": "N13-C14", "length_angstrom": 1.459}
{"bond": "C14-C15", "length_angstrom": 1.520}
{"bond": "C15-C16", "length_angstrom": 1.524}
{"bond": "C16-C17", "length_angstrom": 1.524}
{"bond": "C17-C18", "length_angstrom": 1.519}
{"bond": "C10:C19", "length_angstrom": 1.373}
{"bond": "C19:C20", "length_angstrom": 1.419}
{"bond": "C20:C21", "length_angstrom": 1.398}
{"bond": "C21:C22", "length_angstrom": 1.393}
{"bond": "C22:C23", "length_angstrom": 1.431}
{"bond": "C23:N24", "length_angstrom": 1.301}
{"bond": "N24:C3", "length_angstrom": 1.380}
{"bond": "C22:C5", "length_angstrom": 1.425}
{"bond": "C20:C7", "length_angstrom": 1.425}
{"bond": "C18-N13", "length_angstrom": 1.465}

{"angle": "N1-C2-C3", "value_degrees": 114.2}
{"angle": "C2-C3-C4", "value_degrees": 123.0}
{"angle": "C2-C3-N24", "value_degrees": 114.3}
{"angle": "C4-C3-N24", "value_degrees": 122.7}
{"angle": "C3-C4-C5", "value_degrees": 120.3}
{"angle": "C4-C5-C6", "value_degrees": 123.8}
{"angle": "C4-C5-C22", "value_degrees": 117.2}
{"angle": "C6-C5-C22", "value_degrees": 119.0}
{"angle": "C5-C6-C7", "value_degrees": 120.2}
{"angle": "C6-C7-C8", "value_degrees": 122.3}
{"angle": "C6-C7-C20", "value_degrees": 120.8}
{"angle": "C8-C7-C20", "value_degrees": 116.9}
{"angle": "C7-C8-N9", "value_degrees": 124.7}
{"angle": "C8-N9-C10", "value_degrees": 118.5}